Geometry (calculated, isolated molecules, Å, at the energy minimum):

25
C11H10F3N
F -0.7642 3.8900 -2.5785
C -1.9896 1.3950 -1.1456
H 3.5199 -1.4640 2.6708
C -2.0139 0.5993 -0.0103
C -0.7706 1.6916 -1.7471
C 0.5746 -2.4751 1.0894
H 1.7837 -0.9695 3.0812
H -2.9074 1.7846 -1.5613
C 0.3843 0.3927 -0.0857
C 0.4156 1.2016 -1.2147
F 0.3558 2.4212 -3.6814
H 2.7171 -2.8721 0.8690
H -2.9577 0.3728 0.4675
H 1.3582 1.4491 -1.6796
C 2.0155 -2.3047 1.4697
H 0.3457 -3.5429 1.1004
H -1.6365 -0.3978 2.4841
C 2.4634 -1.5326 2.4573
H 1.3084 0.0273 0.3396
H 0.4301 -2.1293 0.0596
N -0.3313 -1.8497 2.0344
C -0.9278 -0.7640 1.7418
F -1.7986 2.4041 -3.7380
C -0.8327 0.0735 0.5187
C -0.7422 2.5990 -2.9412

Structure: C=CC/N=C\c1ccc(C(F)(F)F)cc1

26
C11H13NO
H -0.4549 -3.5645 4.0605
C 1.0431 1.0620 -0.5936
C -1.1134 0.0060 -0.5353
H -2.7630 1.2399 -1.1474
H -0.2956 4.8988 -1.0597
C -1.6970 1.1705 -0.9853
H -1.7114 -0.8711 -0.3334
C -0.2272 -3.2179 3.0632
C -0.9086 2.2992 -1.2454
H -0.0826 4.3625 -2.7451
H 2.1144 1.0207 -0.4412
C 1.0237 -3.4792 0.8994
N 0.2637 -2.3467 0.4185
C 0.6344 -3.8778 2.2929
C 0.2723 -0.0633 -0.3321
H 1.0936 3.1034 -1.2439
H 2.1065 -3.2888 0.8693
O -1.5796 3.3933 -1.6844
H 1.1167 -4.7736 2.6677
H -1.5165 5.3063 -2.2850
H 0.8309 -4.3224 0.2307
C 0.4672 2.2472 -1.0496
C 0.9149 -1.2879 0.1514
C -0.8120 4.5505 -1.9556
H 2.0047 -1.2404 0.2754
H -0.7243 -2.3269 2.7080

Structure: C=CC/N=C/c1ccc(OC)cc1